## Bonds broken and formed (computed, isolated molecules, 298.15 K, bond dissociation enthalpies in kJ/mol, machine-learned potential, ±2 kJ/mol)

COC(=O)CC(=O)CC(C)C + O (water) -> COC(=O)CC(=O)CO + CCC (propane)
Broken: C-C in COC(=O)CC(=O)CC(C)C 345, O-H in O (water) 496
Formed: C-O in COC(=O)CC(=O)CO 375, C-H in CCC (propane) 412
ΔH = 841 - 787 = 54 kJ/mol